## Heats of reaction, computed (gas phase, 298.15 K, machine-learned potential, ±3 kJ/mol)

reaction	reaction enthalpy (kJ/mol)	ΔG (kJ/mol)	log10 K
OCCCC(CO)CCO ⇌ C=CC(CO)CCCO + O (water)	39.6	-9.5	1.7
C=CC(CO)C(Cl)CCO + Cl (hydrogen chloride) ⇌ C=CC(CO)CCCO + ClCl (chlorine)	131.8	131.2	-23.0
CCC(CO)CCCO ⇌ C=CC(CO)CCCO + [H][H] (hydrogen)	122.0	87.0	-15.2
OCCCC(CO)CCBr ⇌ C=CC(CO)CCCO + Br (hydrogen bromide)	68.4	25.3	-4.4
CC1CCCCCC1=O + [H][H] (hydrogen) ⇌ CC1CCCCCC1O	-49.2	-11.3	2.0
CC1C=CCCCC1 + O (water) ⇌ CC1CCCCCC1O	-36.1	12.2	-2.1
CC1C(O)CCCCC1Cl + Cl (hydrogen chloride) ⇌ CC1CCCCCC1O + ClCl (chlorine)	129.8	127.2	-22.3
CC1CC(Cl)CCCC1O + Cl (hydrogen chloride) ⇌ CC1CCCCCC1O + ClCl (chlorine)	132.0	129.4	-22.7
ClC1SCC2CCCNC21 + Cl (hydrogen chloride) ⇌ C1CNC2CSCC2C1 + ClCl (chlorine)	124.3	122.3	-21.4
ClC1CCC2CSCC2N1 + Cl (hydrogen chloride) ⇌ C1CNC2CSCC2C1 + ClCl (chlorine)	151.3	148.8	-26.1
O=S1CC2CCCNC2C1 + O (water) ⇌ C1CNC2CSCC2C1 + OO (hydrogen peroxide)	213.3	208.1	-36.5
C=CC1CCCC1F ⇌ C#CC1CCCC1F + [H][H] (hydrogen)	167.8	131.6	-23.1
C#CC1CCC(Cl)C1F + Cl (hydrogen chloride) ⇌ C#CC1CCCC1F + ClCl (chlorine)	120.8	116.6	-20.4
C#CC1(Cl)CCCC1F + Cl (hydrogen chloride) ⇌ C#CC1CCCC1F + ClCl (chlorine)	116.2	112.2	-19.7
C#C (acetylene) + CC1CCCC1F ⇌ C#CC1CCCC1F + C (methane)	-28.2	-27.8	4.9